Computed bond dissociation enthalpy by substituent (gas phase, 298.15 K, from a machine-learned potential, ±0.02 eV)

| substituent | molecule | product | bond dissociation enthalpy (eV) |
| --- | --- | --- | --- |
| chloro | C=Cc1ccc(Cl)cc1 | C=Cc1[c]cc(Cl)cc1 + [H] | 4.872 |
| acetoxy | C=Cc1ccc(OC(C)=O)cc1 | C=Cc1[c]cc(OC(C)=O)cc1 + [H] | 4.872 |
| tert-butyl | C=Cc1ccc(C(C)(C)C)cc1 | C=Cc1[c]cc(C(C)(C)C)cc1 + [H] | 4.849 |
| hydroxy | C=Cc1ccc(O)cc1 | C=Cc1[c]cc(O)cc1 + [H] | 4.866 |
| silyl | C=Cc1ccc([SiH3])cc1 | C=Cc1[c]cc([SiH3])cc1 + [H] | 4.853 |
| vinyl | C=Cc1ccc(C=C)cc1 | C=Cc1[c]cc(C=C)cc1 + [H] | 4.859 |
| methyl | C=Cc1ccc(C)cc1 | C=Cc1[c]cc(C)cc1 + [H] | 4.889 |
| benzyl | C=Cc1ccc(Cc2ccccc2)cc1 | C=Cc1[c]cc(Cc2ccccc2)cc1 + [H] | 4.856 |
| cyano | C=Cc1ccc(C#N)cc1 | C=Cc1[c]cc(C#N)cc1 + [H] | 4.926 |
| mercapto | C=Cc1ccc(S)cc1 | C=Cc1[c]cc(S)cc1 + [H] | 4.894 |
| methoxycarbonyl | C=Cc1ccc(C(=O)OC)cc1 | C=Cc1[c]cc(C(=O)OC)cc1 + [H] | 4.872 |

| substituent | molecule | product | bond dissociation enthalpy (eV) |
| --- | --- | --- | --- |
| carbamoyl | NC(=O)CNC(=O)C(N)F | [NH]CC(N)=O + NC(F)[C]=O | 4.260 |
| methyl | CCNC(=O)C(N)F | CC[NH] + NC(F)[C]=O | 4.299 |
| nitro | NC(F)C(=O)NC[N+](=O)[O-] | NC(F)[C]=O + [NH]C[N+](=O)[O-] | 4.222 |
| aminomethyl | NCCNC(=O)C(N)F | [NH]CCN + NC(F)[C]=O | 4.264 |
| bromo | NC(F)C(=O)NCBr | NC(F)[C]=O + [NH]CBr | 4.256 |
| dimethylamino | CN(C)CNC(=O)C(N)F | CN(C)C[NH] + NC(F)[C]=O | 4.310 |
| fluoro | NC(F)C(=O)NCF | NC(F)[C]=O + [NH]CF | 4.220 |
| acetoxy | CC(=O)OCNC(=O)C(N)F | CC(=O)OC[NH] + NC(F)[C]=O | 4.343 |
| ethynyl | C#CCNC(=O)C(N)F | C#CC[NH] + NC(F)[C]=O | 4.279 |
| hydroxy | NC(F)C(=O)NCO | NC(F)[C]=O + [NH]CO | 4.322 |
| methylsulfonyl | CS(=O)(=O)CNC(=O)C(N)F | CS(=O)(=O)C[NH] + NC(F)[C]=O | 4.334 |
| H | CNC(=O)C(N)F | C[NH] + NC(F)[C]=O | 4.300 |

| substituent | molecule | product | bond dissociation enthalpy (eV) |
| --- | --- | --- | --- |
| chloro | NCCCCCCCl | [CH2]CN + [CH2]CCCCl | 3.852 |
| cyano | N#CCCCCCCN | [CH2]CCCC#N + [CH2]CN | 3.852 |
| methoxy | COCCCCCCN | [CH2]CCCOC + [CH2]CN | 3.861 |
| amino | NCCCCCCN | [CH2]CN + [CH2]CCCN | 3.863 |
| phenyl | NCCCCCCc1ccccc1 | [CH2]CN + [CH2]CCCc1ccccc1 | 3.843 |
| trifluoromethyl | NCCCCCCC(F)(F)F | [CH2]CN + [CH2]CCCC(F)(F)F | 3.862 |
| hydroxymethyl | NCCCCCCCO | [CH2]CN + [CH2]CCCCO | 3.852 |
| hydroxy | NCCCCCCO | [CH2]CN + [CH2]CCCO | 3.965 |
| acetamido | CC(=O)NCCCCCCN | [CH2]CCCNC(C)=O + [CH2]CN | 3.962 |
| ethynyl | C#CCCCCCCN | C#CCCC[CH2] + [CH2]CN | 3.862 |
| methyl | CCCCCCCN | [CH2]CCCC + [CH2]CN | 3.859 |
| methylthio | CSCCCCCCN | [CH2]CCCSC + [CH2]CN | 3.862 |